Proton affinities of O=C1CCC1c1ccco1 (computed, isolated molecules, 298.15 K, ±2 kJ/mol):

| ion formed | atom | proton affinity (kJ/mol) |
| --- | --- | --- |
| [OH+]=C1CCC1c1ccco1 | O | 830 |